Calculated conformers (gas phase, atoms numbered as in the SMILES, hydrogens last, ±0.1 kcal/mol):

CC(=O)NC[C@](N)(O)P(C)C

conformer: shape, energy above the lowest (kcal/mol)
1: C1-C2-N4-C5 -180°; C2-N4-C5-C6 -76°; N4-C5-C6-N7 -169°; C5-C6-N7-H18 -60°; C5-C6-O8-H20 -18°; hydrogen bond O8-H···O3 1.82 Å, 0.00
2: C1-C2-N4-C5 180°; C2-N4-C5-C6 -104°; N4-C5-C6-N7 56°; C5-C6-N7-H18 73°; C5-C6-O8-H20 159°, 0.28
3: C1-C2-N4-C5 -179°; C2-N4-C5-C6 90°; N4-C5-C6-N7 -60°; C5-C6-N7-H18 97°; C5-C6-O8-H20 141°; hydrogen bond N7-H···O3 2.29 Å, 0.51
4: C1-C2-N4-C5 179°; C2-N4-C5-C6 -90°; N4-C5-C6-N7 53°; C5-C6-N7-H18 155°; C5-C6-O8-H20 97°; hydrogen bond N7-H···O3 2.17 Å, 0.78
5: C1-C2-N4-C5 -173°; C2-N4-C5-C6 -136°; N4-C5-C6-N7 174°; C5-C6-N7-H18 -59°; C5-C6-O8-H20 -42°, 1.70

CC(C)C[C@H](C#N)C(C)(C)C

1: C1-C2-C4-C5 176°; C2-C4-C5-C6 -56°; C4-C5-C8-C9 -60°, 0.00
2: C1-C2-C4-C5 60°; C2-C4-C5-C6 -86°; C4-C5-C8-C9 -65°, 1.35
3: C1-C2-C4-C5 -67°; C2-C4-C5-C6 -84°; C4-C5-C8-C9 177°, 1.97
4: C1-C2-C4-C5 71°; C2-C4-C5-C6 -130°; C4-C5-C8-C9 -175°, 2.24

CS(=O)(=O)[C@H](CN)CBr

1: C1-S2-C5-C6 69°; S2-C5-C6-N7 -82°; C5-C6-N7-H16 -83°; S2-C5-C8-Br9 -173°, 0.00
2: C1-S2-C5-C6 -67°; S2-C5-C6-N7 -73°; C5-C6-N7-H16 -70°; S2-C5-C8-Br9 -177°; hydrogen bond N7-H···O3 2.26 Å, 0.63
3: C1-S2-C5-C6 -170°; S2-C5-C6-N7 -74°; C5-C6-N7-H16 -170°; S2-C5-C8-Br9 -168°, 0.80
4: C1-S2-C5-C6 -170°; S2-C5-C6-N7 -76°; C5-C6-N7-H16 -68°; S2-C5-C8-Br9 -178°, 1.40
5: C1-S2-C5-C6 65°; S2-C5-C6-N7 71°; C5-C6-N7-H16 -51°; S2-C5-C8-Br9 -163°; hydrogen bond N7-H···O4 2.22 Å, 1.86

CC(C)C/N=C\Br

1: C1-C2-C4-N5 -176°; C2-C4-N5-C6 92°, 0.00
2: C1-C2-C4-N5 -174°; C2-C4-N5-C6 -177°, 0.03
3: C1-C2-C4-N5 62°; C2-C4-N5-C6 180°, 0.21
4: C1-C2-C4-N5 62°; C2-C4-N5-C6 152°, 0.29

[SiH3][C@H]1[C@@H]2CCC[C@H]12

1: differs in other angles, 0.00
2: differs in other angles, 3.76

[SiH3][C@@H]1[C@@H]2CCC[C@H]12

1: differs in other angles, 0.00
2: differs in other angles, 1.83